Conformers of COC[C@@H]1COC(=O)[C@H]1O, calculated (gas phase, atoms numbered as in the SMILES, hydrogens last, from a machine-learned potential, ±0.4 kJ/mol)

| conformer | shape | relative energy (kJ/mol) |
| --- | --- | --- |
| 1 | C1-O2-C3-C4 176°; O2-C3-C4-C5 57°; C7-C9-O10-H20 -30° | 0.0 |
| 2 | C1-O2-C3-C4 -178°; O2-C3-C4-C5 -59°; C7-C9-O10-H20 -27° | 0.8 |
| 3 | C1-O2-C3-C4 -78°; O2-C3-C4-C5 -57°; C7-C9-O10-H20 -29° | 6.4 |
| 4 | C1-O2-C3-C4 179°; O2-C3-C4-C5 -64°; C7-C9-O10-H20 -56° | 9.7 |
| 5 | C1-O2-C3-C4 -180°; O2-C3-C4-C5 59°; C7-C9-O10-H20 -55° | 10.0 |